**Bonds broken and formed, calculated (isolated molecules, 298.15 K, bond dissociation enthalpies in kcal/mol, from a machine-learned potential, ±0.5 kcal/mol)**

C#CCCC(C)=NO + N → CC(CN)=NO + C#CC: ΔH 8.7 kcal/mol
  broken: C-C in C#CCCC(C)=NO 65.5, N-H in N 107.2
  formed: C-N in CC(CN)=NO 72.5, C-H in C#CC 91.5

C=C(C)C(CC#N)=NO + [H][H] → C=CC(CC#N)=NO + C: ΔH -9.5 kcal/mol
  broken: C-C in C=C(C)C(CC#N)=NO 94.3, H-H in [H][H] 104.1
  formed: C-H in C=CC(CC#N)=NO 103.2, C-H in C 104.7